Electron affinities of radicals, calculated (isolated molecules, 298.15 K, ±2 kJ/mol):

{"radical": "[C]#CCn1nnc(F)n1", "anion": "[C-]#CCn1nnc(F)n1", "electron_affinity_kj_per_mol": 355.6}